## Calculated electron affinities of radicals (isolated molecules, 298.15 K, from a machine-learned potential, ±1.8 kJ/mol)

| radical | anion | electron affinity (kJ/mol) |
| --- | --- | --- |
| NC(=O)[CH]C(N)=O | NC(=O)[CH-]C(N)=O | 244.6 |
| [NH]C(=O)CC(N)=O | [NH-]C(=O)CC(N)=O | 335.6 |